Bond dissociation enthalpies (computed, gas phase, 298.15 K, some bonds left out, ±0.5 kcal/mol)

NC1(C=NO)CC(C(=O)c2nccnn2)CN1:

bond	radicals formed	bond dissociation enthalpy (kcal/mol)
C-H	NC1(C=NO)CC(C(=O)c2nc[c]nn2)CN1 + [H]	109.5
C-H	NC1([C]=NO)CC(C(=O)c2nccnn2)CN1 + [H]	105.7
C-H	NC1(C=NO)CC(C(=O)c2n[c]cnn2)CN1 + [H]	105.3
N-H	[NH]C1(C=NO)CC(C(=O)c2nccnn2)CN1 + [H]	101.0
C-H	NC1(C=NO)[CH]C(C(=O)c2nccnn2)CN1 + [H]	99.7
N-H	NC1(C=NO)CC(C(=O)c2nccnn2)C[N]1 + [H]	95.0
C-C	NC1(C=NO)CC([C]=O)CN1 + [c]1nccnn1	93.1
C-C	N[C]1CC(C(=O)c2nccnn2)CN1 + [CH]=NO	91.1
C-H	NC1(C=NO)CC(C(=O)c2nccnn2)[CH]N1 + [H]	88.8
C-H	NC1(C=NO)C[C](C(=O)c2nccnn2)CN1 + [H]	87.5
C-C	NC1(C=NO)C[CH]CN1 + O=[C]c1nccnn1	84.8
O-H	NC1(C=N[O])CC(C(=O)c2nccnn2)CN1 + [H]	84.6
C-N	[NH2] + O=C(c1nccnn1)C1CN[C](C=NO)C1	67.4
N-O	[N]=CC1(N)CC(C(=O)c2nccnn2)CN1 + [OH]	61.2

COC(=O)C(N)Br:

bond	radicals formed	bond dissociation enthalpy (kcal/mol)
N-H	COC(=O)C([NH])Br + [H]	104.6
C-O	C[O] + NC(Br)[C]=O	102.0
C-H	[CH2]OC(=O)C(N)Br + [H]	100.0
C-O	[CH3] + NC(Br)C([O])=O	91.1
C-C	CO[C]=O + N[CH]Br	88.9
C-H	COC(=O)[C](N)Br + [H]	86.4
C-N	COC(=O)[CH]Br + [NH2]	85.4
C-Br	COC(=O)[CH]N + [Br]	53.7

CS(=O)(=O)CC(N)CO:

bond	radicals formed	bond dissociation enthalpy (kcal/mol)
O-H	CS(=O)(=O)CC(N)C[O] + [H]	106.6
N-H	CS(=O)(=O)CC([NH])CO + [H]	101.0
C-H	CS(=O)(=O)[CH]C(N)CO + [H]	100.3
C-O	[CH2]C(N)CS(C)(=O)=O + [OH]	96.9
C-H	CS(=O)(=O)CC(N)[CH]O + [H]	95.5
C-C	[CH2]S(C)(=O)=O + N[CH]CO	87.5
C-H	CS(=O)(=O)C[C](N)CO + [H]	87.1
C-N	CS(=O)(=O)C[CH]CO + [NH2]	84.6
C-C	CS(=O)(=O)C[CH]N + [CH2]O	77.8
C-S	[CH3] + NC(CO)C[S](=O)=O	72.2
C-S	C[S](=O)=O + [CH2]C(N)CO	72.2